# Geometry and vibrations of CSc1ccccc1P(C)C, C9H13PS, computed (isolated molecules, Å, at the energy minimum)

Frequencies (harmonic, cm-1): 62, 85, 92, 123, 152, 180, 194, 229, 235, 261, 283, 296, 355, 403, 461, 465, 532, 664, 692, 723, 725, 741, 748, 766, 830, 881, 891, 921, 966, 970, 978, 998, 1003, 1056, 1065, 1139, 1149, 1179, 1277, 1294, 1310, 1327, 1349, 1461, 1466, 1469, 1472, 1478, 1484, 1488, 1490, 1604, 1621, 3027, 3031, 3044, 3113, 3117, 3127, 3142, 3144, 3146, 3181, 3190, 3201, 3208
Zero-point energy: 122.6 kcal/mol
Entropy at 298.15 K (vibrations below 60 cm^-1 counted as 60): 463.5 J/(mol K)
Rotational constants (GHz): 0.959, 0.827, 0.523

24
C9H13PS
C -1.9015 -1.8101 -1.8265
S -0.1949 -1.2985 -2.1296
C -0.1950 0.2521 -1.2611
C -0.3845 1.4212 -1.9950
C -0.3998 2.6583 -1.3608
C -0.2287 2.7217 0.0149
C -0.0280 1.5565 0.7492
C 0.0074 0.3042 0.1305
P 0.2360 -1.2663 1.0532
C 2.0034 -1.6041 0.6685
C 0.4530 -0.6514 2.7703
H -2.0646 -1.9496 -0.7606
H -2.0365 -2.7583 -2.3422
H -2.5939 -1.0754 -2.2294
H -0.5238 1.3470 -3.0647
H -0.5489 3.5602 -1.9371
H -0.2452 3.6764 0.5219
H 0.1065 1.6343 1.8184
H 2.3380 -2.4409 1.2817
H 2.0963 -1.8842 -0.3780
H 2.6301 -0.7358 0.8729
H -0.4809 -0.2392 3.1495
H 1.2447 0.0928 2.8653
H 0.7110 -1.5109 3.3888